Weakest bonds, calculated (gas phase, 298.15 K, from a machine-learned potential, ±1.8 kJ/mol)

molecule: weakest bond, bond dissociation enthalpy (kJ/mol)
CS(=O)CCOO: O-O, 199